Conformers of c1cnnc(NC2CSCSC2)c1, computed (isolated molecules, atoms numbered as in the SMILES, hydrogens last, from a machine-learned potential, ±0.004 eV)

conformer: shape | energy above the lowest (eV)
- 1: N4-C5-N6-C7 -10°; C5-N6-C7-C8 -157°; N6 on C7 equatorial | 0.000
- 2: N4-C5-N6-C7 -8°; C5-N6-C7-C8 67°; N6 on C7 equatorial | 0.027
- 3: N4-C5-N6-C7 14°; C5-N6-C7-C8 -166° | 0.073
- 4: N4-C5-N6-C7 13°; C5-N6-C7-C8 66° | 0.075
- 5: N4-C5-N6-C7 -3°; C5-N6-C7-C8 75° | 0.088